# Tautomers, computed (isolated molecules, 298.15 K, machine-learned potential, ±3 kJ/mol)

tautomer A: tautomer B | ΔH (A to B) (kJ/mol) | ΔG (A to B) (kJ/mol) | B at equilibrium (%)
CC(=O)NCCc1cccc(C=O)c1: C=C(O)NCCc1cccc(C=O)c1 | 104.8 | 108.4 | <1
CC(=O)NCCc1cccc(C=O)c1: CC(O)=NCCc1cccc(C=O)c1 | 51.8 | 53.9 | <1
CC(=O)NCCc1cccc(Cl)c1: CC(O)=NCCc1cccc(Cl)c1 | 51.0 | 54.5 | <1
CC(=O)NCCc1cccc(Cl)c1: C=C(O)NCCc1cccc(Cl)c1 | 104.1 | 108.1 | <1
CC(=O)NCCc1cccc(N(C)C)c1: C=C(O)NCCc1cccc(N(C)C)c1 | 104.4 | 107.8 | <1
CC(=O)NCCc1cccc(N(C)C)c1: CC(O)=NCCc1cccc(N(C)C)c1 | 57.3 | 62.0 | <1
CC(=O)NCCc1cccc(S(C)(=O)=O)c1: C=C(O)NCCc1cccc(S(C)(=O)=O)c1 | 109.5 | 112.0 | <1
CC(=O)NCCc1cccc(S(C)(=O)=O)c1: CC(O)=NCCc1cccc(S(C)(=O)=O)c1 | 51.9 | 53.9 | <1
CC(=O)NCCc1cccc(S)c1: CC(=O)NCCC1=CC(=S)CC=C1 | 99.9 | 100.4 | <1
CC(=O)NCCc1cccc(S)c1: C=C(O)NCC=C1C=CC=C(S)C1 | 225.3 | 226.1 | <1
CC(=O)NCCc1cccc(S)c1: CC(O)=NCCC1=CC=CC(=S)C1 | 150.3 | 155.8 | <1
CC(=O)NCCc1cccc(S)c1: CC(=O)NCC=C1C=CCC(=S)C1 | 131.0 | 131.3 | <1
CC(=O)Nc1cccc(CCC(=O)O)c1: C=C(O)Nc1cccc(CC=C(O)O)c1 | 207.0 | 206.0 | <1
CC(=O)Nc1cccc(CCC(=O)O)c1: CC(O)=Nc1cccc(CCC(=O)O)c1 | 43.6 | 42.7 | <1
CC(=O)Nc1cccc(CCC(=O)O)c1: CC(O)=Nc1cccc(CC=C(O)O)c1 | 148.4 | 146.2 | <1
CC(=O)Nc1cccc(CCC(=O)O)c1: CC(=O)Nc1cccc(CC=C(O)O)c1 | 106.0 | 102.4 | <1
CC(=O)Nc1cccc(CCC(C)(C)C)c1: C=C(O)Nc1cccc(CCC(C)(C)C)c1 | 101.6 | 104.1 | <1
CC(=O)Nc1cccc(CCC(C)(C)C)c1: CC(O)=Nc1cccc(CCC(C)(C)C)c1 | 44.0 | 45.7 | <1
CC(=O)Nc1cccc(CCC(C)C)c1: C=C(O)Nc1cccc(CCC(C)C)c1 | 101.9 | 104.2 | <1
CC(=O)Nc1cccc(CCC(C)C)c1: CC(O)=Nc1cccc(CCC(C)C)c1 | 41.8 | 42.9 | <1
CC(=O)Nc1cccc(CCC2CC2)c1: C=C(O)Nc1cccc(CCC2CC2)c1 | 100.1 | 102.6 | <1
CC(=O)Nc1cccc(CCC2CC2)c1: CC(O)=Nc1cccc(CCC2CC2)c1 | 42.4 | 43.9 | <1
CC(=O)Nc1cccc(CCC=O)c1: C=C(O)Nc1cccc(CC=CO)c1 | 139.0 | 142.3 | <1
CC(=O)Nc1cccc(CCC=O)c1: CC(=O)Nc1cccc(CC=CO)c1 | 36.4 | 36.7 | <1
CC(=O)Nc1cccc(CCC=O)c1: CC(O)=Nc1cccc(CCC=O)c1 | 43.8 | 45.9 | <1
CC(=O)Nc1cccc(CCC=O)c1: CC(O)=Nc1cccc(CC=CO)c1 | 74.0 | 77.3 | <1
CC(=O)Nc1cccc(CCN(C)C)c1: CC(O)=Nc1cccc(CCN(C)C)c1 | 41.4 | 43.3 | <1
CC(=O)Nc1cccc(CCN(C)C)c1: C=C(O)Nc1cccc(CCN(C)C)c1 | 100.8 | 103.3 | <1
CC(=O)Nc1cccc(CCS)c1: CC(O)=Nc1cccc(CCS)c1 | 44.9 | 47.2 | <1
CC(=O)Nc1cccc(CCS)c1: C=C(O)Nc1cccc(CCS)c1 | 101.2 | 103.7 | <1